# Computed deprotonation enthalpies (isolated molecules, 298.15 K, machine-learned potential, ±2 kJ/mol)

## NCC(=O)NCOc1ccccc1

ion formed	atom	deprotonation enthalpy (kJ/mol)
N[CH-]C(=O)NCOc1ccccc1	C	1540

## NCC(=O)NCc1ccc(Cl)cc1

ion formed	atom	deprotonation enthalpy (kJ/mol)
NCC(=O)[N-]Cc1ccc(Cl)cc1	N	1465
N[CH-]C(=O)NCc1ccc(Cl)cc1	C	1548

## NCC(=O)NCc1ccco1

ion formed	atom	deprotonation enthalpy (kJ/mol)
NCC(=O)[N-]Cc1ccco1	N	1479
N[CH-]C(=O)NCc1ccco1	C	1567

## NCC(N)C(=O)NCC(F)(F)F

ion formed	atom	deprotonation enthalpy (kJ/mol)
NCC(N)C(=O)[N-]CC(F)(F)F	N	1450
NC[C-](N)C(=O)NCC(F)(F)F	C	1544
[NH-]C(CN)C(=O)NCC(F)(F)F	N	1548

## NCC(N)C(=O)NCC=O

ion formed	atom	deprotonation enthalpy (kJ/mol)
NCC(N)C(=O)[N-]CC=O	N	1455
NCC(N)C(=O)N[CH-]C=O	C	1476
NC[C-](N)C(=O)NCC=O	C	1540

## NCC(N)C(=O)NCCl

ion formed	atom	deprotonation enthalpy (kJ/mol)
NCC(N)C(=O)[N-]CCl	N	1456
NC[C-](N)C(=O)NCCl	C	1522

## NCC(N)C(=O)NCc1ccccc1

ion formed	atom	deprotonation enthalpy (kJ/mol)
NCC(N)C(=O)[N-]Cc1ccccc1	N	1470
NC[C-](N)C(=O)NCc1ccccc1	C	1555

## NCCNC(=O)C(N)C(=O)O

ion formed	atom	deprotonation enthalpy (kJ/mol)
NCCNC(=O)C(N)C(=O)[O-]	O	1384
NCC[N-]C(=O)C(N)C(=O)O	N	1434
NCCNC(=O)[C-](N)C(=O)O	C	1434

## NCCNC(=O)C(N)C(N)=O

ion formed	atom	deprotonation enthalpy (kJ/mol)
NCC[N-]C(=O)C(N)C(N)=O	N	1445
NCCNC(=O)[C-](N)C(N)=O	C	1458
[NH-]C(=O)C(N)C(=O)NCCN	N	1473
[NH-]C(C(N)=O)C(=O)NCCN	N	1551

## NCCNC(=O)C(N)C1CC1

ion formed	atom	deprotonation enthalpy (kJ/mol)
NCC[N-]C(=O)C(N)C1CC1	N	1481
[NH-]C(C(=O)NCCN)C1CC1	N	1556
NCCNC(=O)[C-](N)C1CC1	C	1563
[NH-]CCNC(=O)C(N)C1CC1	N	1585

## NCCNC(=O)C(N)CN

ion formed	atom	deprotonation enthalpy (kJ/mol)
NCC[N-]C(=O)C(N)CN	N	1482
NCCNC(=O)[C-](N)CN	C	1560
[NH-]C(CN)C(=O)NCCN	N	1560
[NH-]CCNC(=O)C(N)CN	N	1588

## NCCNC(=O)C(N)CO

ion formed	atom	deprotonation enthalpy (kJ/mol)
NCC[N-]C(=O)C(N)CO	N	1472
[NH-]C(CO)C(=O)NCCN	N	1535
NCCNC(=O)[C-](N)CO	C	1542